Geometry, computed (isolated molecules, Å, at the energy minimum)

30
C10H19N
H -2.224 -0.780 -1.021
H 0.321 2.011 -1.927
C -0.091 -0.796 -0.828
H 0.278 0.163 -3.893
H -1.584 0.747 -0.495
C -1.074 -0.068 2.218
H 0.691 -0.607 3.336
N -0.039 0.197 -2.937
C -0.067 -1.126 -2.317
H 0.022 1.744 0.465
H 0.203 -1.677 -0.257
C 0.998 1.257 0.410
H -2.907 -0.512 1.214
C -1.844 -0.725 1.071
H 1.785 1.263 -2.560
H -1.558 -0.382 3.145
H 1.710 2.057 0.188
H 1.969 -0.218 -0.793
H 0.824 -1.728 -2.544
H -1.198 1.017 2.172
C 1.358 0.667 1.767
H 1.373 1.486 2.491
C 1.002 0.295 -0.769
C -1.478 -0.332 -0.362
H 0.598 -1.360 1.772
H -1.737 -1.811 1.166
C 0.420 -0.420 2.296
C 0.816 1.052 -2.100
H 2.377 0.272 1.731
H -0.946 -1.684 -2.638
SMILES: C1CCC[C@@H]2CNC[C@@H]2CC1